A relaxed molecule, computed positions (Å). Atoms in the order of the SMILES, hydrogens last

atom x y z
C1 -0.920 1.119 2.110
C2 -1.500 0.934 0.713
C3 -1.114 2.104 -0.197
C4 -1.092 -0.374 0.076
C5 0.175 -1.080 0.446
P6 1.702 -0.195 -0.139
C7 2.913 -1.519 0.251
C8 1.510 -0.479 -1.941
N9 -1.770 -0.955 -0.846
O10 -2.930 -0.224 -1.182
H11 -1.194 0.300 2.775
H12 -1.304 2.043 2.543
H13 0.167 1.194 2.080
H14 -2.588 0.910 0.783
H15 -0.030 2.176 -0.289
H16 -1.547 1.984 -1.188
H17 -1.479 3.039 0.229
H18 0.156 -2.081 0.011
H19 0.255 -1.174 1.531
H20 3.043 -1.592 1.330
H21 2.591 -2.488 -0.136
H22 3.877 -1.267 -0.188
H23 2.423 -0.173 -2.450
H24 0.688 0.124 -2.320
H25 1.305 -1.527 -2.165
H26 -3.336 -0.798 -1.835

Bonds of each atom but hydrogen, with their lengths:
C1: C2 1.524, H11 1.090, H12 1.090, H13 1.090
C2: C1 1.524, C3 1.532, C4 1.511, H14 1.091
C3: C2 1.532, H15 1.090, H16 1.088, H17 1.090
C4: C2 1.511, C5 1.497, N9 1.283
C5: C4 1.497, P6 1.859, H18 1.092, H19 1.092
P6: C5 1.859, C7 1.836, C8 1.834
C7: P6 1.836, H20 1.089, H21 1.092, H22 1.089
C8: P6 1.834, H23 1.089, H24 1.088, H25 1.091
N9: C4 1.283, O10 1.412
O10: N9 1.412, H26 0.960

Double bond: C4=N9

SMILES: CC(C)/C(CP(C)C)=N\O